## Bond dissociation enthalpies, computed (isolated molecules, 298.15 K, from a machine-learned potential, ±2 kJ/mol)

### CSC1CNC(C(F)(F)F)Cc2ncsc21

bond,radicals formed,bond dissociation enthalpy (kJ/mol)
C-F,CSC1CNC([C](F)F)Cc2ncsc21 + [F],530
C-H,CSC1CNC(C(F)(F)F)Cc2n[c]sc21 + [H],461
N-H,CSC1C[N]C(C(F)(F)F)Cc2ncsc21 + [H],403
C-H,[CH2]SC1CNC(C(F)(F)F)Cc2ncsc21 + [H],392
C-C,CSC1CN[CH]Cc2ncsc21 + F[C](F)F,383
C-H,CSC1[CH]NC(C(F)(F)F)Cc2ncsc21 + [H],380
C-H,CSC1CN[C](C(F)(F)F)Cc2ncsc21 + [H],375
C-H,CSC1CNC(C(F)(F)F)[CH]c2ncsc21 + [H],372
C-H,CS[C]1CNC(C(F)(F)F)Cc2ncsc21 + [H],346
C-S,[CH3] + FC(F)(F)C1Cc2ncsc2C([S])CN1,305
C-S,C[S] + FC(F)(F)C1Cc2ncsc2[CH]CN1,253

### CSC1CNC2CCCC21N(C)C

bond,radicals formed,bond dissociation enthalpy (kJ/mol)
C-H,CSC1CNC2C[CH]CC21N(C)C + [H],414
C-H,CSC1CNC2CC[CH]C21N(C)C + [H],411
C-H,CSC1CNC2[CH]CCC21N(C)C + [H],409
C-H,CSC1CN[C]2CCCC21N(C)C + [H],397
C-H,[CH2]SC1CNC2CCCC21N(C)C + [H],393
N-H,CSC1C[N]C2CCCC21N(C)C + [H],392
C-H,[CH2]N(C)C12CCCC1NCC2SC + [H],384
C-H,CS[C]1CNC2CCCC12N(C)C + [H],378
C-H,CSC1[CH]NC2CCCC21N(C)C + [H],376
C-N,CSC1CNC2CCC[C]21 + C[N]C,320
C-N,C[N]C12CCCC1NCC2SC + [CH3],318
C-S,[CH3] + CN(C)C12CCCC1NCC2[S],306
C-S,C[S] + CN(C)C12[CH]CNC1CCC2,298

### CSC1CNCOC1

bond,radicals formed,bond dissociation enthalpy (kJ/mol)
N-H,CSC1C[N]COC1 + [H],412
C-H,CSC1CN[CH]OC1 + [H],398
C-H,CSC1[CH]OCNC1 + [H],395
C-H,CSC1[CH]NCOC1 + [H],394
C-H,CS[C]1CNCOC1 + [H],393
C-H,[CH2]SC1CNCOC1 + [H],390
C-S,C[S] + [CH]1CNCOC1,310
C-S,[CH3] + [S]C1CNCOC1,306

### CSC1COC(C)N1

bond,radicals formed,bond dissociation enthalpy (kJ/mol)
C-H,[CH2]C1NC(SC)CO1 + [H],432
C-H,[CH2]SC1COC(C)N1 + [H],399
N-H,CSC1COC(C)[N]1 + [H],393
C-H,CSC1[CH]OC(C)N1 + [H],392
C-H,CSC1CO[C](C)N1 + [H],392
C-H,CS[C]1COC(C)N1 + [H],384
C-C,CSC1CO[CH]N1 + [CH3],368
C-S,[CH3] + CC1NC([S])CO1,316
C-S,C[S] + CC1N[CH]CO1,293

### CSC1CSC(C)N1

bond,radicals formed,bond dissociation enthalpy (kJ/mol)
C-H,[CH2]C1NC(SC)CS1 + [H],426
N-H,CSC1CSC(C)[N]1 + [H],400
C-H,[CH2]SC1CSC(C)N1 + [H],397
C-H,CS[C]1CSC(C)N1 + [H],381
C-H,CSC1CS[C](C)N1 + [H],380
C-H,CSC1[CH]SC(C)N1 + [H],378
C-C,CSC1CS[CH]N1 + [CH3],348
C-S,[CH3] + CC1NC([S])CS1,315
C-S,C[S] + CC1N[CH]CS1,289

### CSC1CSCC1C(F)F

bond,radicals formed,bond dissociation enthalpy (kJ/mol)
C-F,CSC1CSCC1[CH]F + [F],506
C-H,CSC1CSCC1[C](F)F + [H],426
C-H,CSC1CSC[C]1C(F)F + [H],407
C-H,[CH2]SC1CSCC1C(F)F + [H],394
C-C,CSC1[CH]CSC1 + F[CH]F,389
C-H,CS[C]1CSCC1C(F)F + [H],384
C-H,CSC1CS[CH]C1C(F)F + [H],382
C-H,CSC1[CH]SCC1C(F)F + [H],373
C-S,[CH3] + FC(F)C1CSCC1[S],311
C-S,C[S] + FC(F)C1[CH]CSC1,296

### CSC1Cc2c(Sc3cncc(B(O)O)n3)cc(O)cc21

bond,radicals formed,bond dissociation enthalpy (kJ/mol)
B-O,CSC1Cc2c(Sc3cncc([B]O)n3)cc(O)cc21 + [OH],632
C-B,CSC1Cc2c(Sc3cnc[c]n3)cc(O)cc21 + O[B]O,490
O-H,CSC1Cc2c(Sc3cncc(B([O])O)n3)cc(O)cc21 + [H],490
C-H,CSC1Cc2c(Sc3cncc(B(O)O)n3)[c]c(O)cc21 + [H],484
C-H,CSC1Cc2c1[c]c(O)cc2Sc1cncc(B(O)O)n1 + [H],476
C-O,CSC1Cc2c(Sc3cncc(B(O)O)n3)c[c]cc21 + [OH],462
C-H,CSC1Cc2c(Sc3cn[c]c(B(O)O)n3)cc(O)cc21 + [H],459
C-H,CSC1Cc2c(Sc3[c]ncc(B(O)O)n3)cc(O)cc21 + [H],445
C-H,[CH2]SC1Cc2c(Sc3cncc(B(O)O)n3)cc(O)cc21 + [H],395
C-H,CSC1[CH]c2c(Sc3cncc(B(O)O)n3)cc(O)cc21 + [H],386
C-H,CS[C]1Cc2c(Sc3cncc(B(O)O)n3)cc(O)cc21 + [H],364
C-S,CSC1Cc2[c]cc(O)cc21 + OB(O)c1cncc([S])n1,362
O-H,CSC1Cc2c(Sc3cncc(B(O)O)n3)cc([O])cc21 + [H],361
C-S,CSC1Cc2c([S])cc(O)cc21 + OB(O)c1cnc[c]n1,324
C-S,[CH3] + OB(O)c1cncc(Sc2cc(O)cc3c2CC3[S])n1,313
C-S,C[S] + OB(O)c1cncc(Sc2cc(O)cc3c2C[CH]3)n1,281